Bonds broken and formed (computed, isolated molecules, 298.15 K, bond dissociation enthalpies in kcal/mol, from a machine-learned potential, ±0.6 kcal/mol):

NC(Cc1ccccc1)C[N+](=O)[O-] + hydrogen chloride, Cl -> chlorobenzene, Clc1ccccc1 + CC(N)C[N+](=O)[O-]
Broken: C-C in NC(Cc1ccccc1)C[N+](=O)[O-] 104.9, Cl-H in hydrogen chloride, Cl 103.0
Formed: C-Cl in chlorobenzene, Clc1ccccc1 96.9, C-H in CC(N)C[N+](=O)[O-] 102.6
ΔH = 207.9 - 199.5 = 8.4 kcal/mol

NC(Cc1ccccc1)c1ccc([N+](=O)[O-])cc1 + hydrogen peroxide, OO -> hydroxylamine, NO + O=[N+]([O-])c1ccc(C(O)Cc2ccccc2)cc1
Broken: N-C in NC(Cc1ccccc1)c1ccc([N+](=O)[O-])cc1 75.7, O-O in hydrogen peroxide, OO 50.1
Formed: N-O in hydroxylamine, NO 63.6, C-O in O=[N+]([O-])c1ccc(C(O)Cc2ccccc2)cc1 84.2
ΔH = 125.8 - 147.8 = -22.0 kcal/mol